Calculated positions (Å), a relaxed molecule. Atoms in no particular order

atom  x (Å)   y (Å)   z (Å)
H1    -0.089  -0.279  2.767
C2    -0.348  -1.140  0.848
C3    0.832   -0.436  -1.315
O4    -1.818  1.374   0.407
C5    1.087   -0.853  -2.566
H6    0.493   1.532   -0.507
C7    1.302   0.928   -0.912
F8    2.290   0.831   0.070
H9    1.749   1.435   -1.765
H10   -1.887  0.619   -0.183
C11   -0.247  0.058   1.740
H12   -2.376  0.257   2.062
C13   0.084   -1.319  -0.412
H14   1.632   -0.234  -3.262
H15   -0.147  -2.279  -0.861
C16   -1.541  0.868   1.703
H17   0.593   0.694   1.480
H18   -1.456  1.736   2.352
H19   -0.901  -1.974  1.271
H20   0.748   -1.819  -2.915

SMILES: C=C(/C=C\CCO)CF